**Computed bond dissociation enthalpy by substituent (isolated molecules, 298.15 K, ±0.03 eV)**

substituent	molecule	product	bond dissociation enthalpy (eV)
amino	COCc1ccc(N)s1	COCc1[c]cc(N)s1 + [H]	4.982
acetoxy	COCc1ccc(OC(C)=O)s1	COCc1[c]cc(OC(C)=O)s1 + [H]	4.990
phenyl	COCc1ccc(-c2ccccc2)s1	COCc1[c]cc(-c2ccccc2)s1 + [H]	5.000
chloro	COCc1ccc(Cl)s1	COCc1[c]cc(Cl)s1 + [H]	5.001
fluoro	COCc1ccc(F)s1	COCc1[c]cc(F)s1 + [H]	5.002
H	2-methoxymethylthiophene (COCc1cccs1)	COCc1[c]ccs1 + [H]	5.005